# Computed electron affinities of radicals (gas phase, 298.15 K, ±2 kJ/mol)

radical	anion	electron affinity (kJ/mol)
CSC1CCC(C)[N]C1	CSC1CCC(C)[N-]C1	109.7
COC(=O)[CH]N(C)C=O	COC(=O)[CH-]N(C)C=O	181.3
[C]#CCCCCC	[C-]#CCCCCC	277.7
CS[CH]C(=O)OCCN	CS[CH-]C(=O)OCCN	180.4
CSCC(=O)OCC[NH]	CSCC(=O)OCC[NH-]	126.2
C=CCC(C)([O])O	C=CCC(C)([O-])O	248.3